**Geometry, computed (gas phase, Å, at the energy minimum)**

15
C5H6BrF2N
Br 0.7565 -1.4307 1.8844
H 0.6866 -0.9787 -1.0936
C -0.1706 -0.1738 0.7108
F 2.5103 0.7780 -1.6435
H -0.1880 0.7627 1.2609
C 1.9477 0.5936 -0.4234
F 1.8305 1.8184 0.1582
H -1.5605 -1.6704 0.0123
H -2.0713 -0.8452 1.4805
N -2.9874 0.9845 -0.9180
C -2.3873 0.2279 -0.2830
H 2.6301 0.0012 0.1823
H 0.0117 0.6514 -1.2482
C -1.5887 -0.7041 0.5155
C 0.5805 -0.0149 -0.5952

Structure: N#CC[C@@H](Br)CC(F)F

28
C9H15NO3
H 1.3366 2.7339 1.1598
C 0.4934 2.1145 0.8592
C -1.9981 0.1633 -2.1329
C 0.1641 0.3921 -0.8963
H -3.9310 0.9957 -1.4270
C -1.1972 0.9997 -1.1787
O 0.7964 -0.8455 1.9667
O 2.9604 -1.3988 1.7132
O 0.5391 -0.6350 -1.4348
H -0.2161 2.7512 0.3418
H -4.0114 0.2376 -3.0782
C 2.7690 -2.4230 2.6967
H 2.6217 -0.1214 -0.4644
H 0.0235 1.7013 1.7540
H -1.5226 -0.0284 -3.0832
C 2.1660 0.3719 0.3896
H -1.0607 2.0128 -1.5670
H 3.7291 -2.9155 2.7944
C -3.4935 0.3058 -2.1343
C -2.8485 -0.9413 -1.5881
H 2.8840 1.0786 0.8053
H -2.8500 -1.0818 -0.5170
H -1.7404 1.1007 -0.2354
C 1.8647 -0.6819 1.4385
N 0.9786 1.0706 -0.0244
H 2.4628 -1.9842 3.6427
H -2.9280 -1.8494 -2.1641
H 2.0082 -3.1233 2.3640

Structure: COC(=O)CN(C)C(=O)CC1CC1

24
C8H15N
N -0.6590 -1.4442 0.3853
C -2.3318 -1.5700 -1.3790
H 2.8853 0.6393 0.2210
C 1.6604 2.2994 -0.5078
H -2.1553 -0.1375 1.1338
H -0.2522 -1.7692 -1.6136
C 0.7205 0.6399 0.4864
H -2.4484 -1.8680 1.3560
H 2.3907 2.5891 -1.2594
H -0.4083 1.6577 -1.2045
H 1.2218 3.1967 -0.0743
C 0.5696 1.2834 -0.9118
C 2.1087 1.3110 0.5910
C -1.0688 -1.5879 -0.9249
H 2.4155 1.7120 1.5546
H 0.9320 0.6037 -1.6846
H 0.0288 1.1085 1.1899
H 0.9905 -1.1700 1.6082
H 1.3445 -1.3167 -0.1091
C 0.6554 -0.8694 0.6118
C -1.6753 -1.1003 1.3503
H -1.2248 -1.0534 2.3398
H -2.5205 -1.7722 -2.4208
H -3.1794 -1.3820 -0.7385

Structure: C=CN(C)CC1CCC1